# Conformers, calculated (gas phase, atoms numbered as in the SMILES, hydrogens last, machine-learned potential, ±0.1 kcal/mol)

## C#CC[C@H](O)[C@H](O)CC#C

conformer	shape	energy above the lowest (kcal/mol)
1	C2-C3-C4-O5 -53°; C3-C4-O5-H15 50°; C3-C4-C6-O7 65°; C4-C6-O7-H17 48°; C4-C6-C8-C9 -55°; hydrogen bond O7-H···O5 2.19 Å	0.00
2	C2-C3-C4-O5 -57°; C3-C4-O5-H15 51°; C3-C4-C6-O7 -58°; C4-C6-O7-H17 -172°; C4-C6-C8-C9 176°	0.11
3	C2-C3-C4-O5 56°; C3-C4-O5-H15 -47°; C3-C4-C6-O7 -57°; C4-C6-O7-H17 -173°; C4-C6-C8-C9 177°	0.34
4	C2-C3-C4-O5 70°; C3-C4-O5-H15 -93°; C3-C4-C6-O7 78°; C4-C6-O7-H17 -63°; C4-C6-C8-C9 -56°; hydrogen bond O5-H···O7 2.14 Å	0.94

## C#CC[C@H](O)[C@@H](O)CC1CC1

conformer	shape	energy above the lowest (kcal/mol)
1	C2-C3-C4-O5 -171°; C3-C4-O5-H16 -79°; C3-C4-C6-O7 67°; C4-C6-O7-H18 162°; C4-C6-C8-C9 -176°; hydrogen bond O5-H···O7 2.17 Å	0.00
2	C2-C3-C4-O5 -55°; C3-C4-O5-H16 47°; C3-C4-C6-O7 60°; C4-C6-O7-H18 54°; C4-C6-C8-C9 62°	0.04
3	C2-C3-C4-O5 -56°; C3-C4-O5-H16 48°; C3-C4-C6-O7 60°; C4-C6-O7-H18 55°; C4-C6-C8-C9 59°	0.39
4	C2-C3-C4-O5 -55°; C3-C4-O5-H16 57°; C3-C4-C6-O7 176°; C4-C6-O7-H18 -46°; C4-C6-C8-C9 180°; hydrogen bond O7-H···O5 2.16 Å	0.47
5	C2-C3-C4-O5 -58°; C3-C4-O5-H16 58°; C3-C4-C6-O7 174°; C4-C6-O7-H18 -44°; C4-C6-C8-C9 -58°; hydrogen bond O7-H···O5 2.13 Å	0.69

## C#CC[C@H](O)[C@@H](O)CCO

conformer	shape	energy above the lowest (kcal/mol)
1	C2-C3-C4-O5 -172°; C3-C4-O5-H15 -80°; C3-C4-C6-O7 67°; C4-C6-O7-H17 161°; C4-C6-C8-C9 173°; hydrogen bond O5-H···O7 2.16 Å; hydrogen bond O7-H···O10 1.92 Å	0.00
2	C2-C3-C4-O5 -55°; C3-C4-O5-H15 56°; C3-C4-C6-O7 177°; C4-C6-O7-H17 -44°; C4-C6-C8-C9 -165°; hydrogen bond O7-H···O5 2.16 Å	1.25
3	C2-C3-C4-O5 -55°; C3-C4-O5-H15 56°; C3-C4-C6-O7 178°; C4-C6-O7-H17 -45°; C4-C6-C8-C9 -57°; hydrogen bond O7-H···O5 2.16 Å	1.55
4	C2-C3-C4-O5 -170°; C3-C4-O5-H15 -76°; C3-C4-C6-O7 75°; C4-C6-O7-H17 102°; C4-C6-C8-C9 -60°; hydrogen bond O5-H···O7 2.17 Å; hydrogen bond O7-H···O10 1.91 Å	1.57
5	C2-C3-C4-O5 70°; C3-C4-O5-H15 -92°; C3-C4-C6-O7 81°; C4-C6-O7-H17 -69°; C4-C6-C8-C9 177°; hydrogen bond O5-H···O7 2.10 Å	1.95

## C#CC[C@H](O)[C@H](O)CO

conformer	shape	energy above the lowest (kcal/mol)
1	C2-C3-C4-O5 -55°; C3-C4-O5-H14 47°; C3-C4-C6-O7 63°; C4-C6-O7-H16 46°; C4-C6-C8-O9 72°; hydrogen bond O7-H···O5 2.22 Å	0.00
2	C2-C3-C4-O5 177°; C3-C4-O5-H14 171°; C3-C4-C6-O7 178°; C4-C6-O7-H16 -104°; C4-C6-C8-O9 72°; hydrogen bond O7-H···O9 2.16 Å; hydrogen bond O9-H···O5 2.11 Å	0.48
3	C2-C3-C4-O5 -59°; C3-C4-O5-H14 48°; C3-C4-C6-O7 -66°; C4-C6-O7-H16 -82°; C4-C6-C8-O9 63°	0.57
4	C2-C3-C4-O5 -58°; C3-C4-O5-H14 50°; C3-C4-C6-O7 -59°; C4-C6-O7-H16 -165°; C4-C6-C8-O9 175°; hydrogen bond O7-H···O9 2.18 Å	0.71
5	C2-C3-C4-O5 179°; C3-C4-O5-H14 -171°; C3-C4-C6-O7 175°; C4-C6-O7-H16 -164°; C4-C6-C8-O9 170°; hydrogen bond O5-H···O7 2.18 Å; hydrogen bond O7-H···O9 2.14 Å	0.72

## C#CC[C@H](O)[C@@H](O)COc1ccccc1

conformer	shape	energy above the lowest (kcal/mol)
1	C2-C3-C4-O5 -172°; C3-C4-O5-H20 -78°; C3-C4-C6-O7 68°; C4-C6-O7-H22 166°; C4-C6-C8-O9 -175°; hydrogen bond O5-H···O7 2.19 Å	0.00
2	C2-C3-C4-O5 74°; C3-C4-O5-H20 -167°; C3-C4-C6-O7 179°; C4-C6-O7-H22 78°; C4-C6-C8-O9 -61°; hydrogen bond O5-H···O7 2.25 Å	1.43
3	C2-C3-C4-O5 -61°; C3-C4-O5-H20 56°; C3-C4-C6-O7 -57°; C4-C6-O7-H22 175°; C4-C6-C8-O9 180°	1.65
4	C2-C3-C4-O5 -56°; C3-C4-O5-H20 59°; C3-C4-C6-O7 -179°; C4-C6-O7-H22 -46°; C4-C6-C8-O9 -45°; hydrogen bond O7-H···O5 2.23 Å	1.90
5	C2-C3-C4-O5 -165°; C3-C4-O5-H20 -165°; C3-C4-C6-O7 168°; C4-C6-O7-H22 169°; C4-C6-C8-O9 -172°; hydrogen bond O5-H···O7 2.09 Å	2.30

## C#CC[C@H](O)[C@@H](O)CS

conformer	shape	energy above the lowest (kcal/mol)
1	C2-C3-C4-O5 -172°; C3-C4-O5-H14 -78°; C3-C4-C6-O7 68°; C4-C6-O7-H16 165°; C4-C6-C8-S9 -172°; hydrogen bond O5-H···O7 2.18 Å	0.00
2	C2-C3-C4-O5 -172°; C3-C4-O5-H14 -78°; C3-C4-C6-O7 69°; C4-C6-O7-H16 176°; C4-C6-C8-S9 -172°; hydrogen bond O5-H···O7 2.17 Å	1.05
3	C2-C3-C4-O5 -55°; C3-C4-O5-H14 58°; C3-C4-C6-O7 179°; C4-C6-O7-H16 -44°; C4-C6-C8-S9 -55°; hydrogen bond O7-H···O5 2.18 Å	1.17
4	C2-C3-C4-O5 -60°; C3-C4-O5-H14 55°; C3-C4-C6-O7 -60°; C4-C6-O7-H16 175°; C4-C6-C8-S9 -180°	1.59
5	C2-C3-C4-O5 -56°; C3-C4-O5-H14 56°; C3-C4-C6-O7 175°; C4-C6-O7-H16 -47°; C4-C6-C8-S9 177°; hydrogen bond O7-H···O5 2.15 Å	1.73